# Computed geometry (isolated molecules, Å, at the energy minimum)

40
C11H21BN2O3S2
C 0.5548 0.4391 0.0590
N -1.2885 -1.2303 0.2582
H -3.7174 1.9347 -0.7292
H -1.6217 0.9521 -1.4600
H -0.4301 0.0159 2.5716
S -2.7398 0.4861 2.5504
C 2.5188 -0.5810 -1.0937
H -2.9188 -1.5952 -2.5386
C 3.1708 0.7227 -1.5845
C -1.7510 1.1685 -0.4038
C -1.0597 0.6114 1.9155
H -0.8774 -3.1441 0.9974
H 3.8036 0.4692 -2.4369
C 4.7767 0.1500 0.1614
H 2.5599 -1.3284 -1.8820
H -1.3084 2.1489 -0.2144
H -3.1082 2.6348 1.5697
H -2.8216 -3.5276 -1.4057
H -1.4046 -2.0029 2.2317
C -3.2372 1.2166 -0.0600
C 4.0305 1.3132 -0.4737
O 1.1218 1.4581 0.4186
C -0.9245 0.1789 0.4400
H 0.5596 -1.3227 -0.8808
S 3.5590 -1.1909 0.2976
H -4.5621 1.6340 1.6027
O -2.3955 -3.1459 -0.6404
H 3.3874 1.7849 0.2634
H 2.4041 1.4165 -1.9226
H 5.1420 0.3797 1.1595
B -2.0419 -1.8188 -0.7901
H 5.6128 -0.1799 -0.4537
H 4.7283 2.0532 -0.8666
C -0.8100 -2.1129 1.3243
O -2.3521 -1.1156 -1.9363
H 0.2339 -1.8926 1.5574
C -3.4965 1.6321 1.3788
H -0.7151 1.6402 1.9901
N 1.1208 -0.5011 -0.7326
H -3.7028 0.2489 -0.2416

Structure: CN(B(O)O)[C@@]1(C(=O)N[C@H]2CCCS2)CCCSC1

32
C13H18O
C 2.4689 0.5669 2.1830
C -0.4140 2.2079 0.1550
H -0.1426 1.3927 2.1340
H 3.0890 -1.3856 1.3485
C -1.4302 -2.2068 -3.9644
H -1.3297 -3.0887 -3.3294
C 3.2116 -0.7364 2.2031
H 1.1047 -1.0460 2.8417
H 0.8768 2.7748 1.7783
C -1.1002 1.0064 -0.4366
C -2.1522 0.3865 0.2485
H 0.1957 2.6891 -0.6125
C -1.3016 -0.6572 -2.1851
H 2.9665 1.4050 2.6546
H -3.5796 -1.2071 0.2436
C 2.0200 -0.5331 3.1016
H -2.8406 -2.1443 -1.9018
H -2.4908 0.7919 1.1929
C -2.7626 -0.7355 -0.2846
H 1.2045 -0.0104 0.5744
H -2.4880 -2.0177 -4.1549
C 1.6116 0.9127 0.9962
H 2.1991 -0.4291 4.1606
H 2.2252 1.3669 0.2118
H -0.9174 -2.3779 -4.9046
O -0.8075 -1.0809 -3.3799
H 4.1884 -0.7660 2.6608
H -1.1673 2.9340 0.4664
C -0.6847 0.4754 -1.6478
C -2.3472 -1.2711 -1.5051
H 0.1250 0.9302 -2.2027
C 0.4692 1.8535 1.3543

Structure: COc1cccc(CCCC2CC2)c1

33
C10H14BrN5O2S
O 1.1774 -0.7354 2.7230
C 0.1646 0.2634 2.8072
H -2.4016 1.0349 0.8667
H -2.1908 -0.9775 -0.2910
C 0.6699 -1.9739 2.3959
H 1.5143 -2.5855 2.0964
C 2.4280 0.0315 -1.6590
C -0.1338 1.6194 -3.2950
S 1.2007 -0.7005 -2.7681
N -0.3768 -1.9515 1.4111
H -2.7129 3.0790 -2.0286
H 4.2633 -0.4315 -0.9459
C -0.2445 -0.7455 0.5897
N -1.0663 2.5572 -3.1436
H 3.5949 -1.6289 -2.0014
C -0.5173 0.4965 1.4478
H 0.7895 -0.6960 0.2486
C -1.1598 -0.8759 -0.6266
H -0.8730 -1.7807 -1.1593
O 2.2459 1.0606 -1.0586
H -2.1300 1.2476 2.4617
H -1.2857 -1.9361 1.8616
N 3.5614 -0.7067 -1.6094
C -0.0873 0.4731 -2.5097
Br -0.0417 -2.9162 3.9981
H -0.5868 -0.0530 3.5368
N -2.0116 1.2626 -1.3765
C -1.9522 2.3243 -2.1779
H -0.0782 1.3701 0.9539
C -1.0795 0.3122 -1.5368
H 0.6099 1.7789 -4.0656
H 0.6644 1.1550 3.1734
N -1.9541 0.6283 1.6811

Structure: NC(=O)Sc1cncnc1C[C@@H]1N[C@H](Br)OC[C@@H]1N